# Computed electron affinities of radicals (isolated molecules, 298.15 K, ±2 kJ/mol)

| radical | anion | electron affinity (kJ/mol) |
| --- | --- | --- |
| O=C([CH]F)Nc1cccc(F)c1 | O=C([CH-]F)Nc1cccc(F)c1 | 189.6 |
| O=C(CF)[N]c1cccc(F)c1 | O=C(CF)[N-]c1cccc(F)c1 | 306.6 |
| C#CC1=Nc2ccc(C(=O)OC)cc2[N]1 | C#Cc1nc2ccc(C(=O)OC)cc2[n-]1 | 356.5 |
| [C]#Cc1nc2ccc(C(=O)OC)cc2[nH]1 | [C-]#Cc1nc2ccc(C(=O)OC)cc2[nH]1 | 372.6 |